# Calculated enthalpies of homolysis (isolated molecules, 298.15 K, from a machine-learned potential, ±1.9 kJ/mol)

## C=Cc1ccc(F)o1

{"bond": "C-C", "radicals_formed": "vinyl radical, [CH]=C + Fc1cc[c]o1", "enthalpy_of_homolysis_kj_per_mol": 533.6}
{"bond": "C-F", "radicals_formed": "C=Cc1cc[c]o1 + fluorine atom, [F]", "enthalpy_of_homolysis_kj_per_mol": 546.8}
{"bond": "C-H", "radicals_formed": "[CH]=Cc1ccc(F)o1 + hydrogen atom, [H]", "enthalpy_of_homolysis_kj_per_mol": 472.9}
{"bond": "C-H", "radicals_formed": "C=[C]c1ccc(F)o1 + hydrogen atom, [H]", "enthalpy_of_homolysis_kj_per_mol": 438.7}
{"bond": "C-H", "radicals_formed": "C=Cc1[c]cc(F)o1 + hydrogen atom, [H]", "enthalpy_of_homolysis_kj_per_mol": 502.2}
{"bond": "C-H", "radicals_formed": "C=Cc1c[c]c(F)o1 + hydrogen atom, [H]", "enthalpy_of_homolysis_kj_per_mol": 510.2}

## COC(=O)OCSC

{"bond": "C-O", "radicals_formed": "methyl radical, [CH3] + CSCOC([O])=O", "enthalpy_of_homolysis_kj_per_mol": 365.6}
{"bond": "C-O", "radicals_formed": "methoxy radical, C[O] + CSCO[C]=O", "enthalpy_of_homolysis_kj_per_mol": 425.2}
{"bond": "C-O", "radicals_formed": "CO[C]=O + CSC[O]", "enthalpy_of_homolysis_kj_per_mol": 413.4}
{"bond": "C-O", "radicals_formed": "COC([O])=O + [CH2]SC", "enthalpy_of_homolysis_kj_per_mol": 337.3}
{"bond": "C-S", "radicals_formed": "[CH2]OC(=O)OC + C[S]", "enthalpy_of_homolysis_kj_per_mol": 300.2}
{"bond": "C-S", "radicals_formed": "COC(=O)OC[S] + methyl radical, [CH3]", "enthalpy_of_homolysis_kj_per_mol": 305.2}
{"bond": "C-H", "radicals_formed": "[CH2]OC(=O)OCSC + hydrogen atom, [H]", "enthalpy_of_homolysis_kj_per_mol": 418.1}
{"bond": "C-H", "radicals_formed": "COC(=O)O[CH]SC + hydrogen atom, [H]", "enthalpy_of_homolysis_kj_per_mol": 394.1}
{"bond": "C-H", "radicals_formed": "[CH2]SCOC(=O)OC + hydrogen atom, [H]", "enthalpy_of_homolysis_kj_per_mol": 399.3}

## CSCN(C)N=O

{"bond": "C-S", "radicals_formed": "methyl radical, [CH3] + CN(C[S])N=O", "enthalpy_of_homolysis_kj_per_mol": 317.3}
{"bond": "C-S", "radicals_formed": "C[S] + [CH2]N(C)N=O", "enthalpy_of_homolysis_kj_per_mol": 265.2}
{"bond": "C-N", "radicals_formed": "[CH2]SC + C[N]N=O", "enthalpy_of_homolysis_kj_per_mol": 262.2}
{"bond": "C-N", "radicals_formed": "CSC[N]N=O + methyl radical, [CH3]", "enthalpy_of_homolysis_kj_per_mol": 294.4}
{"bond": "N-N", "radicals_formed": "C[N]CSC + [N]=O", "enthalpy_of_homolysis_kj_per_mol": 194.0}
{"bond": "C-H", "radicals_formed": "[CH2]SCN(C)N=O + hydrogen atom, [H]", "enthalpy_of_homolysis_kj_per_mol": 396.7}
{"bond": "C-H", "radicals_formed": "CS[CH]N(C)N=O + hydrogen atom, [H]", "enthalpy_of_homolysis_kj_per_mol": 364.2}
{"bond": "C-H", "radicals_formed": "[CH2]N(CSC)N=O + hydrogen atom, [H]", "enthalpy_of_homolysis_kj_per_mol": 379.9}

## COC(=O)C=CCF

{"bond": "C-O", "radicals_formed": "methyl radical, [CH3] + [O]C(=O)C=CCF", "enthalpy_of_homolysis_kj_per_mol": 369.0}
{"bond": "C-O", "radicals_formed": "methoxy radical, C[O] + O=[C]C=CCF", "enthalpy_of_homolysis_kj_per_mol": 419.6}
{"bond": "C-C", "radicals_formed": "CO[C]=O + [CH]=CCF", "enthalpy_of_homolysis_kj_per_mol": 446.2}
{"bond": "C-C", "radicals_formed": "[CH]=CC(=O)OC + [CH2]F", "enthalpy_of_homolysis_kj_per_mol": 435.5}
{"bond": "C-F", "radicals_formed": "[CH2]C=CC(=O)OC + fluorine atom, [F]", "enthalpy_of_homolysis_kj_per_mol": 398.4}
{"bond": "C-H", "radicals_formed": "[CH2]OC(=O)C=CCF + hydrogen atom, [H]", "enthalpy_of_homolysis_kj_per_mol": 414.5}
{"bond": "C-H", "radicals_formed": "COC(=O)[C]=CCF + hydrogen atom, [H]", "enthalpy_of_homolysis_kj_per_mol": 475.0}
{"bond": "C-H", "radicals_formed": "COC(=O)C=[C]CF + hydrogen atom, [H]", "enthalpy_of_homolysis_kj_per_mol": 465.4}
{"bond": "C-H", "radicals_formed": "COC(=O)C=C[CH]F + hydrogen atom, [H]", "enthalpy_of_homolysis_kj_per_mol": 343.7}